## Electron affinities of radicals, computed (isolated molecules, 298.15 K, from a machine-learned potential, ±1.9 kJ/mol)

radical: anion | electron affinity (kJ/mol)
- CN(C)C=NC(=O)[CH]c1ccncc1: CN(C)C=NC(=O)[CH-]c1ccncc1 | 222
- N#C[CH]CCC(N)=O: N#C[CH-]CCC(N)=O | 180
- N#CCC[CH]C(N)=O: N#CCC[CH-]C(N)=O | 192
- N#CCCCC([NH])=O: N#CCCCC([NH-])=O | 316
- [NH]C(=O)CC(=O)c1cccc(C(F)(F)F)c1: [NH-]C(=O)CC(=O)c1cccc(C(F)(F)F)c1 | 337
- NC(=O)[CH]C(=O)c1cccc(C(F)(F)F)c1: NC(=O)[CH-]C(=O)c1cccc(C(F)(F)F)c1 | 313
- COC(=O)C=CC[NH]: COC(=O)C=CC[NH-] | 133